Conformers (computed, isolated molecules, atoms numbered as in the SMILES, hydrogens last, ±0.4 kJ/mol)

**CC(=O)CN(C)/C=C/c1ccc(N)cc1**

{"conformer": "1", "shape": "C1-C2-C4-N5 32°; C2-C4-N5-C6 -151°; C4-N5-C7-C8 -8°; C7-C8-C9-C10 18°; C11-C12-N13-H28 27°", "delta_e_kj_per_mol": 0.00}
{"conformer": "2", "shape": "C1-C2-C4-N5 55°; C2-C4-N5-C6 61°; C4-N5-C7-C8 150°; C7-C8-C9-C10 -22°; C11-C12-N13-H28 -27°", "delta_e_kj_per_mol": 1.38}
{"conformer": "3", "shape": "C1-C2-C4-N5 175°; C2-C4-N5-C6 69°; C4-N5-C7-C8 152°; C7-C8-C9-C10 -25°; C11-C12-N13-H28 29°", "delta_e_kj_per_mol": 4.18}
{"conformer": "4", "shape": "C1-C2-C4-N5 -26°; C2-C4-N5-C6 90°; C4-N5-C7-C8 -3°; C7-C8-C9-C10 -157°; C11-C12-N13-H28 156°", "delta_e_kj_per_mol": 4.46}

**O=[N+]([O-])c1ccc(/C=C\C=C/C(F)(F)F)cc1**

{"conformer": "1", "shape": "O1-N2-C4-C5 180°; C6-C7-C8-C9 140°; C8-C9-C10-C11 173°; C10-C11-C12-F13 -54°", "delta_e_kj_per_mol": 0.00}
{"conformer": "2", "shape": "O1-N2-C4-C5 -1°; C6-C7-C8-C9 136°; C8-C9-C10-C11 -59°; C10-C11-C12-F13 -19°", "delta_e_kj_per_mol": 17.33}

**O=[N+]([O-])c1ccc(/C=C\C=C\C(F)(F)F)cc1**

{"conformer": "1", "shape": "O1-N2-C4-C5 -179°; C6-C7-C8-C9 -41°; C8-C9-C10-C11 174°; C10-C11-C12-F13 -120°", "delta_e_kj_per_mol": 0.00}
{"conformer": "2", "shape": "O1-N2-C4-C5 0°; C6-C7-C8-C9 -41°; C8-C9-C10-C11 177°; C10-C11-C12-F13 -117°", "delta_e_kj_per_mol": 0.10}
{"conformer": "3", "shape": "O1-N2-C4-C5 179°; C6-C7-C8-C9 -44°; C8-C9-C10-C11 -43°; C10-C11-C12-F13 3°", "delta_e_kj_per_mol": 15.02}

**C#C/C(=N/O)N(CC(=O)c1ncno1)c1nonc1CCC1CC1**

{"conformer": "1", "shape": "C3-N4-O5-H26 178°; C2-C3-N6-C7 -130°; C3-N6-C7-C8 -115°; N6-C7-C8-O9 -10°; C7-C8-C10-N11 0°", "delta_e_kj_per_mol": 0.00}
{"conformer": "2", "shape": "C3-N4-O5-H26 178°; C2-C3-N6-C7 -119°; C3-N6-C7-C8 72°; N6-C7-C8-O9 -14°; C7-C8-C10-N11 0°", "delta_e_kj_per_mol": 3.72}
{"conformer": "3", "shape": "C3-N4-O5-H26 177°; C2-C3-N6-C7 36°; C3-N6-C7-C8 -102°; N6-C7-C8-O9 3°; C7-C8-C10-N11 179°", "delta_e_kj_per_mol": 17.25}
{"conformer": "4", "shape": "C3-N4-O5-H26 -177°; C2-C3-N6-C7 15°; C3-N6-C7-C8 -80°; N6-C7-C8-O9 -4°; C7-C8-C10-N11 1°", "delta_e_kj_per_mol": 26.25}

**C#C/C(=N\O)N(CC(=O)c1ncno1)c1nonc1CCC1CC1**

{"conformer": "1", "shape": "C3-N4-O5-H26 174°; C2-C3-N6-C7 -42°; C3-N6-C7-C8 -74°; N6-C7-C8-O9 22°; C7-C8-C10-N11 -1°", "delta_e_kj_per_mol": 0.00}
{"conformer": "2", "shape": "C3-N4-O5-H26 -179°; C2-C3-N6-C7 -168°; C3-N6-C7-C8 -78°; N6-C7-C8-O9 -11°; C7-C8-C10-N11 -1°", "delta_e_kj_per_mol": 1.78}
{"conformer": "3", "shape": "C3-N4-O5-H26 -177°; C2-C3-N6-C7 48°; C3-N6-C7-C8 -141°; N6-C7-C8-O9 6°; C7-C8-C10-N11 -2°", "delta_e_kj_per_mol": 2.07}
{"conformer": "4", "shape": "C3-N4-O5-H26 -177°; C2-C3-N6-C7 47°; C3-N6-C7-C8 -141°; N6-C7-C8-O9 5°; C7-C8-C10-N11 178°", "delta_e_kj_per_mol": 9.70}
{"conformer": "5", "shape": "C3-N4-O5-H26 -179°; C2-C3-N6-C7 -169°; C3-N6-C7-C8 -77°; N6-C7-C8-O9 -15°; C7-C8-C10-N11 178°", "delta_e_kj_per_mol": 10.23}

**CS(=O)(=O)[C@H]1CC[C@H](Cn2cccn2)NC1**

{"conformer": "1", "shape": "C1-S2-C5-C6 170°; C7-C8-C9-N10 -179°; C8-C9-N10-C11 104°; S2 on C5 equatorial; C9 on C8 equatorial", "delta_e_kj_per_mol": 0.00}
{"conformer": "2", "shape": "C1-S2-C5-C6 64°; C7-C8-C9-N10 180°; C8-C9-N10-C11 102°; S2 on C5 equatorial; C9 on C8 equatorial", "delta_e_kj_per_mol": 0.63}
{"conformer": "3", "shape": "C1-S2-C5-C6 174°; C7-C8-C9-N10 -50°; C8-C9-N10-C11 114°; S2 on C5 equatorial; C9 on C8 equatorial; hydrogen bond N15-H···N14 2.24 Å", "delta_e_kj_per_mol": 0.87}
{"conformer": "4", "shape": "C1-S2-C5-C6 70°; C7-C8-C9-N10 167°; C8-C9-N10-C11 -110°; S2 on C5 equatorial; C9 on C8 equatorial; hydrogen bond N15-H···N14 2.22 Å", "delta_e_kj_per_mol": 1.04}
{"conformer": "5", "shape": "C1-S2-C5-C6 -64°; C7-C8-C9-N10 164°; C8-C9-N10-C11 -119°; S2 on C5 equatorial; C9 on C8 equatorial; hydrogen bond N15-H···N14 2.20 Å", "delta_e_kj_per_mol": 1.87}